Tautomeric equilibria (computed, isolated molecules, 298.15 K, ±1.4 kJ/mol)

| tautomer A | tautomer B | ΔH (A to B) (kJ/mol) | ΔG (A to B) (kJ/mol) | B at equilibrium (%) |
| --- | --- | --- | --- | --- |
| O=[N+]([O-])CC#CCc1ccccc1 | [O-][N+](O)=CC#CCc1ccccc1 | 30 | 31 | <1 |
| O=[N+]([O-])CC#Cc1ccc(Cl)cc1 | [O-][N+](O)=CC#Cc1ccc(Cl)cc1 | 25 | 25 | <1 |
| O=[N+]([O-])CC#Cc1ccncc1 | [O-][N+](O)=CC#Cc1ccncc1 | 24 | 24 | <1 |
| CC(=O)C#[N+][O-] | C=C(O)C#[N+][O-] | 45 | 48 | <1 |
| O=C(O)CC#[N+][O-] | [O-][N+]#CC=C(O)O | 64 | 65 | <1 |
| CC(=O)C(Cl)Cl | CC(O)=C(Cl)Cl | 31 | 34 | <1 |
| CC(=O)C(Cl)Cl | C=C(O)C(Cl)Cl | 45 | 47 | <1 |